Enthalpies of homolysis (calculated, gas phase, 298.15 K, from a machine-learned potential, ±0.5 kcal/mol):

**C=Cc1csc(CC)n1**

| bond | radicals formed | enthalpy of homolysis (kcal/mol) |
| --- | --- | --- |
| C-C | [CH]=C + CCc1n[c]cs1 | 119.6 |
| C-H | C=Cc1[c]sc(CC)n1 + [H] | 118.4 |
| C-H | [CH]=Cc1csc(CC)n1 + [H] | 112.5 |
| C-H | C=[C]c1csc(CC)n1 + [H] | 110.3 |
| C-C | C=Cc1cs[c]n1 + [CH2]C | 103.3 |
| C-H | [CH2]Cc1nc(C=C)cs1 + [H] | 101.7 |
| C-H | C=Cc1csc([CH]C)n1 + [H] | 85.7 |
| C-C | [CH2]c1nc(C=C)cs1 + [CH3] | 77.1 |

**CCC(C)(C)C(=O)OC**

| bond | radicals formed | enthalpy of homolysis (kcal/mol) |
| --- | --- | --- |
| C-H | [CH2]C(C)(CC)C(=O)OC + [H] | 102.4 |
| C-H | [CH2]CC(C)(C)C(=O)OC + [H] | 101.4 |
| C-O | CCC(C)(C)[C]=O + C[O] | 99.4 |
| C-H | C[CH]C(C)(C)C(=O)OC + [H] | 99.3 |
| C-H | [CH2]OC(=O)C(C)(C)CC + [H] | 99.1 |
| C-C | CC[C](C)C + CO[C]=O | 90.8 |
| C-C | [CH3] + [CH2]C(C)(C)C(=O)OC | 90.2 |
| C-O | CCC(C)(C)C([O])=O + [CH3] | 86.7 |
| C-C | CC[C](C)C(=O)OC + [CH3] | 80.6 |
| C-C | [CH2]C + COC(=O)[C](C)C | 79.0 |

**NC1=CCC1**

| bond | radicals formed | enthalpy of homolysis (kcal/mol) |
| --- | --- | --- |
| C-H | NC1=[C]CC1 + [H] | 113.4 |
| C-N | [NH2] + [C]1=CCC1 | 105.9 |
| C-H | NC1=C[CH]C1 + [H] | 91.6 |
| C-H | NC1=CC[CH]1 + [H] | 91.6 |
| N-H | [NH]C1=CCC1 + [H] | 85.9 |

**CSC(N)C(=O)NCO**

| bond | radicals formed | enthalpy of homolysis (kcal/mol) |
| --- | --- | --- |
| N-H | CSC(N)C(=O)[N]CO + [H] | 110.7 |
| O-H | CSC(N)C(=O)NC[O] + [H] | 107.4 |
| N-H | CSC([NH])C(=O)NCO + [H] | 101.2 |
| C-N | CSC(N)[C]=O + [NH]CO | 99.8 |
| C-N | CSC(N)C([NH])=O + [CH2]O | 98.2 |
| C-H | [CH2]SC(N)C(=O)NCO + [H] | 96.2 |
| C-H | CSC(N)C(=O)N[CH]O + [H] | 93.6 |
| C-O | [CH2]NC(=O)C(N)SC + [OH] | 92.7 |
| C-C | CS[CH]N + O=[C]NCO | 80.5 |
| C-H | CS[C](N)C(=O)NCO + [H] | 78.6 |
| C-S | [CH3] + NC([S])C(=O)NCO | 75.9 |
| C-N | CS[CH]C(=O)NCO + [NH2] | 75.7 |
| C-S | C[S] + N[CH]C(=O)NCO | 59.7 |

**C=C(C)N1C=CNC=C1**

| bond | radicals formed | enthalpy of homolysis (kcal/mol) |
| --- | --- | --- |
| C-H | [CH]=C(C)N1C=CNC=C1 + [H] | 112.1 |
| C-H | C=C(C)N1C=[C]NC=C1 + [H] | 99.4 |
| C-H | C=C(C)N1[C]=CNC=C1 + [H] | 98.9 |
| C-C | C=[C]N1C=CNC=C1 + [CH3] | 94.0 |
| C-H | [CH2]C(=C)N1C=CNC=C1 + [H] | 89.4 |
| N-H | C=C(C)N1C=C[N]C=C1 + [H] | 61.4 |
| C-N | C=[C]C + C1=CNC=C[N]1 | 60.0 |

**CC(C=[N+]=[N-])CC=O**

| bond | radicals formed | enthalpy of homolysis (kcal/mol) |
| --- | --- | --- |
| C-H | [CH2]C(C=[N+]=[N-])CC=O + [H] | 102.9 |
| C-H | CC([C]=[N+]=[N-])CC=O + [H] | 96.1 |
| C-H | CC([CH]C=O)C=[N+]=[N-] + [H] | 91.0 |
| C-H | CC(C=[N+]=[N-])C[C]=O + [H] | 89.5 |
| C-C | C[CH]CC=O + [CH]=[N+]=[N-] | 84.9 |
| C-C | [CH2]C(C)C=[N+]=[N-] + [CH]=O | 84.6 |
| C-H | C[C](C=[N+]=[N-])CC=O + [H] | 73.1 |
| C-C | [CH3] + [N-]=[N+]=C[CH]CC=O | 64.6 |
| C-C | C[CH]C=[N+]=[N-] + [CH2]C=O | 56.1 |

**c1cc2ncoc2nn1**

| bond | radicals formed | enthalpy of homolysis (kcal/mol) |
| --- | --- | --- |
| C-H | [c]1nc2ccnnc2o1 + [H] | 118.4 |
| C-H | [c]1cnnc2ocnc12 + [H] | 113.6 |
| C-H | [c]1cc2ncoc2nn1 + [H] | 109.9 |

**O=CCC(=O)C1CO1**

| bond | radicals formed | enthalpy of homolysis (kcal/mol) |
| --- | --- | --- |
| C-H | O=CCC(=O)C1[CH]O1 + [H] | 104.5 |
| C-H | O=CCC(=O)[C]1CO1 + [H] | 97.6 |
| C-H | O=C[CH]C(=O)C1CO1 + [H] | 89.4 |
| C-H | O=[C]CC(=O)C1CO1 + [H] | 89.3 |
| C-C | O=[C]CC=O + [CH]1CO1 | 89.2 |
| C-C | [CH2]C=O + O=[C]C1CO1 | 77.0 |
| C-C | [CH]=O + [CH2]C(=O)C1CO1 | 75.1 |